Reaction enthalpies from bond strengths (computed, isolated molecules, 298.15 K, bond dissociation enthalpies in kJ/mol, machine-learned potential, ±2 kJ/mol):

CP(C)C=CC(=O)OCF + Cl (hydrogen chloride) -> FCCl + CP(C)C=CC(=O)O
Broken: C-O in CP(C)C=CC(=O)OCF 391, Cl-H in Cl (hydrogen chloride) 431
Formed: C-Cl in FCCl 355, O-H in CP(C)C=CC(=O)O 451
ΔH = 822 - 806 = 16 kJ/mol